Distorted molecules: calculated positions (Å) and forces (eV/Å, ±0.009); atoms in the order of the SMILES, hydrogens last

C/C(=C/C(F)(F)F)c1ccco1:

Energy above the relaxed shape: 5.540 eV

19
positions, forces
C 1.245 -0.403 -1.965 1.700 1.870 8.279
C 0.136 -0.304 -0.782 5.958 0.669 -3.571
C -0.833 -1.048 -0.873 -10.108 -7.891 -7.553
C -2.218 -1.404 -0.274 3.639 3.549 0.400
F -2.968 -2.195 -1.015 0.179 -0.015 0.620
F -2.887 -0.291 0.043 -1.146 -0.001 -0.541
F -1.807 -1.882 0.858 -1.336 -2.901 2.535
C 0.448 0.324 0.393 0.742 -0.142 -0.132
C 1.597 0.905 0.605 -0.441 3.188 6.250
C 1.285 1.508 2.030 5.200 4.804 -0.113
C 0.092 1.277 2.389 -5.712 -5.080 0.404
O -0.396 0.229 1.384 -1.104 2.403 2.369
H 1.320 0.584 -2.241 0.752 2.416 -0.772
H 1.099 -0.913 -2.781 -1.498 -3.414 -3.775
H 2.232 -0.702 -1.393 -1.788 0.489 -1.486
H -1.072 -1.743 -1.972 1.676 2.084 2.618
H 2.362 1.352 0.110 1.857 0.375 -1.915
H 1.687 2.482 2.717 0.008 -2.959 -2.295
H -0.624 1.257 3.267 1.420 0.553 -1.320

CC/C=N\CC(=O)OC:

Energy above the relaxed shape: 11.739 eV

20
positions, forces
C -0.207 -1.743 2.122 12.804 -3.475 14.929
C 0.941 -1.042 1.760 2.286 11.727 -3.609
C 1.649 -1.086 0.243 -3.476 -18.944 35.402
N 1.711 -0.629 -0.660 2.607 19.621 -32.557
C 1.264 0.701 -0.915 -4.934 -2.393 -4.567
C -0.316 0.675 -1.303 -2.308 -3.884 4.251
O -1.035 -0.272 -0.825 2.494 2.488 -2.141
O -0.931 1.751 -1.743 7.886 1.005 0.811
C -2.226 1.760 -1.956 -0.292 2.445 -1.100
H -0.677 -1.777 1.456 -12.957 -1.026 -16.893
H -0.667 -1.406 2.975 -0.874 0.328 1.999
H 0.349 -2.715 2.191 -1.720 -0.541 0.892
H 1.720 -0.559 2.410 -0.708 -1.519 0.012
H 0.359 0.307 1.496 1.267 -2.641 0.863
H 2.169 -1.942 0.454 1.853 -3.287 -0.260
H 1.639 1.207 -1.730 1.814 0.211 -2.147
H 1.237 1.422 -0.253 0.329 2.847 4.599
H -2.730 1.856 -1.108 -2.527 0.094 3.468
H -2.359 0.941 -2.460 -2.382 -4.583 -2.769
H -2.306 2.600 -2.558 -1.165 1.526 -1.182

OB(O)C[SiH2]c1ccc(Cl)cc1:

Energy above the relaxed shape: 0.981 eV

22
positions, forces
O 3.024 2.766 -1.358 -0.439 1.048 1.635
B 2.342 2.657 -0.080 0.647 -10.275 -8.777
O 2.275 3.560 0.704 -0.227 7.602 5.925
C 1.640 1.179 0.152 0.112 1.348 0.424
Si -0.072 1.054 -0.589 0.216 0.051 0.024
C -0.905 -0.541 -0.103 -0.032 -0.022 -0.042
C -1.490 -0.689 1.160 0.002 -0.017 0.001
C -2.074 -1.887 1.555 -0.013 0.012 0.026
C -2.077 -2.957 0.671 0.021 0.004 -0.035
Cl -2.801 -4.453 1.151 -0.012 -0.022 0.009
C -1.511 -2.848 -0.592 0.002 0.025 0.013
C -0.932 -1.641 -0.969 -0.016 0.014 0.055
H 3.029 2.015 -1.950 -0.258 -0.093 0.454
H 2.716 4.347 0.375 0.004 0.320 0.231
H 2.210 0.321 -0.215 0.182 0.256 -0.025
H 1.534 1.070 1.232 -0.124 -0.249 0.103
H 0.029 1.084 -2.067 -0.034 -0.003 0.008
H -0.897 2.192 -0.133 -0.038 0.018 0.003
H -1.497 0.142 1.854 0.002 -0.002 -0.002
H -2.524 -1.994 2.531 0.005 0.000 -0.014
H -1.530 -3.693 -1.264 -0.003 -0.016 -0.007
H -0.499 -1.560 -1.957 0.002 0.002 -0.010

N#C[C@H]1C=CCOO1:

Energy above the relaxed shape: 1.895 eV

13
positions, forces
N 3.036 -0.961 0.679 5.880 -0.861 -1.195
C 1.973 -0.798 0.962 -8.201 0.553 0.830
C 0.423 -0.461 1.063 2.455 1.579 1.758
C 0.301 0.963 0.447 -1.016 -2.288 2.057
C -0.627 1.076 -0.459 0.245 -4.499 -2.391
C -1.112 -0.288 -1.329 3.440 5.418 -0.337
O -0.310 -1.281 -0.924 0.866 -2.301 0.850
O -0.513 -1.330 0.566 0.733 -0.603 -0.987
H 0.209 -0.447 2.186 0.113 0.144 -1.491
H 0.566 1.770 1.068 0.926 0.859 0.378
H -0.815 1.927 -0.934 -1.170 3.721 -1.506
H -2.057 -0.319 -0.960 -3.312 -0.976 -0.139
H -0.856 -0.048 -2.450 -0.958 -0.748 2.174

C#CC/C=N\C(=O)C[C@H]1CO1:

Energy above the relaxed shape: 0.634 eV

20
positions, forces
C -3.042 -1.693 2.266 1.006 0.453 -0.147
C -1.897 -1.442 1.880 -6.298 -1.464 1.923
C -0.647 -1.177 1.422 5.026 0.619 -1.441
C -0.156 0.240 1.775 -4.136 -1.437 1.723
N 0.830 0.808 1.348 3.644 1.579 -2.085
C 1.747 0.202 0.433 -0.025 -0.386 1.115
O 2.519 -0.662 0.812 -0.578 0.822 -0.636
C 1.746 0.821 -0.964 1.573 -2.572 0.033
C 0.410 1.121 -1.459 -0.845 0.673 -0.007
C -0.008 0.754 -2.785 -1.382 0.508 -2.004
O -0.431 -0.021 -1.693 -0.190 -0.217 0.746
H -4.062 -1.859 2.662 1.445 0.175 -0.594
H -0.519 -1.306 0.318 -0.264 0.007 0.726
H 0.112 -1.861 1.892 -0.594 0.421 -0.422
H -0.830 0.797 2.476 0.619 -0.492 -0.406
H 2.386 1.676 -0.930 0.354 0.716 -0.046
H 2.253 0.027 -1.603 -0.590 1.068 0.642
H -0.082 1.961 -0.998 -0.274 0.056 0.177
H 0.676 0.249 -3.437 0.408 -0.122 -0.228
H -0.840 1.279 -3.348 1.102 -0.407 0.931

C=CC/C=C\C(=C)OC(F)(F)F:

Energy above the relaxed shape: 5.101 eV

21
positions, forces
C -2.422 2.233 1.459 7.208 -7.128 2.410
C -1.365 1.372 0.936 -4.470 2.517 12.757
C -1.088 1.311 -0.313 2.775 -0.617 -12.512
C -1.342 -0.056 -0.934 -2.113 -3.949 -0.822
C -0.625 -1.328 -0.987 -6.119 5.082 -0.918
C 0.669 -1.257 -0.647 6.559 -8.699 -0.226
C 1.386 -2.525 -0.865 1.544 7.567 3.564
O 1.306 -0.295 0.039 -3.457 2.158 0.755
C 2.481 -0.194 0.540 2.525 -4.497 -1.468
F 2.668 0.968 1.005 0.702 0.926 0.737
F 2.755 -1.201 1.610 -0.413 2.716 -2.977
F 3.362 -0.451 -0.591 -0.481 0.572 3.086
H -2.877 2.865 0.916 -3.303 4.198 -4.240
H -2.535 2.300 2.509 -0.225 -0.099 0.819
H -0.685 0.705 1.667 -1.932 1.618 -1.473
H -0.055 1.507 -0.573 0.633 0.320 0.410
H -1.611 1.981 -1.088 0.210 -0.449 1.701
H -2.432 -0.094 -1.277 1.508 -0.285 0.452
H -1.149 -2.279 -1.401 1.395 2.032 0.802
H 2.428 -2.541 -0.545 -0.372 -0.362 -0.187
H 1.030 -3.249 -1.410 -2.178 -3.621 -2.667

COCCOC(=O)CS(C)(=O)=O:

Energy above the relaxed shape: 0.439 eV

24
positions, forces
C 0.691 1.992 1.486 -2.081 -0.710 0.420
O 0.984 0.677 1.194 0.392 -2.207 0.303
C 0.534 -0.260 2.201 -0.749 1.478 -1.658
C 0.582 -1.630 1.640 0.325 -0.833 0.108
O -0.392 -1.797 0.600 0.149 0.336 0.093
C 0.081 -1.639 -0.637 -1.902 0.267 -0.941
O 1.212 -1.676 -0.997 1.108 -0.055 0.017
C -1.074 -1.374 -1.643 0.803 0.710 2.739
S -1.452 0.381 -1.712 0.556 0.647 -0.118
C 0.162 1.117 -2.104 -2.152 -0.135 -1.633
O -2.310 0.541 -2.869 0.350 0.041 0.990
O -1.830 0.855 -0.387 0.122 -0.655 -1.425
H -0.399 2.139 1.484 0.123 0.112 0.020
H 1.103 2.553 0.719 0.850 1.302 -1.290
H 1.065 2.271 2.430 0.663 0.560 1.236
H 1.114 -0.176 3.088 0.688 0.017 0.784
H -0.502 -0.019 2.432 -0.212 0.065 0.162
H 0.312 -2.337 2.417 -0.014 -0.125 0.044
H 1.562 -1.881 1.247 0.098 0.025 0.003
H -1.970 -1.822 -1.300 -0.962 -0.426 0.347
H -0.798 -1.759 -2.562 0.498 -0.338 -1.962
H -0.099 2.165 -2.269 0.284 -0.068 0.263
H 0.820 0.920 -1.314 0.993 -0.077 1.062
H 0.468 0.686 -3.067 0.067 0.067 0.434

C#C[C@H](/C=C\CC(C)=O)OC=C:

Energy above the relaxed shape: 6.882 eV

24
positions, forces
C 3.590 -1.335 -0.025 -6.708 3.089 0.062
C 2.435 -0.796 0.001 5.570 -2.782 -1.618
C 1.183 -0.084 -0.153 -1.818 -3.701 6.389
C 0.721 0.461 -1.354 4.465 1.455 -1.954
C -0.310 0.192 -2.031 -4.588 -1.974 -3.036
C -1.452 -0.611 -1.521 0.052 -2.924 1.315
C -2.490 0.350 -0.953 -8.634 -2.701 -6.312
C -2.506 0.845 0.340 9.811 -8.258 -2.634
O -3.730 0.474 -1.641 6.863 -0.458 2.873
O 1.277 0.965 0.763 -1.176 2.620 -2.098
C 1.037 0.872 2.036 2.469 -1.484 4.934
C 1.318 -0.320 2.744 -1.500 6.132 2.388
H 4.544 -1.703 -0.105 1.517 -0.708 0.082
H 0.232 -1.025 0.474 2.406 2.560 -1.818
H 1.487 0.988 -1.916 0.182 0.282 0.278
H -0.469 0.413 -3.094 0.496 0.778 0.602
H -1.868 -1.378 -2.281 0.296 1.907 0.965
H -1.001 -1.379 -0.687 -1.465 2.091 -1.491
H -3.010 1.496 0.571 -10.206 11.676 3.277
H -1.555 1.234 0.466 2.563 1.077 0.533
H -2.489 0.167 1.092 -0.278 -2.810 1.936
H 1.069 1.917 2.592 -0.388 -2.339 -1.372
H 1.406 -0.210 3.881 -0.495 -0.510 -1.939
H 1.416 -1.194 2.264 0.566 -3.015 -1.361